# Computed effects of one substituent (isolated molecules, 298.15 K, ±0.5 kcal/mol)

## Bond dissociation enthalpy

substituent: molecule | product | bond dissociation enthalpy (kcal/mol)
- dimethylamino: CCNc1cccc(N(C)C)c1 | CCNc1c[c]cc(N(C)C)c1 + [H] | 112.0
- isopropyl: CCNc1cccc(C(C)C)c1 | CCNc1c[c]cc(C(C)C)c1 + [H] | 112.1
- methylthio: CCNc1cccc(SC)c1 | CCNc1c[c]cc(SC)c1 + [H] | 112.1
- ethyl: CCNc1cccc(CC)c1 | CCNc1c[c]cc(CC)c1 + [H] | 112.2
- aminomethyl: CCNc1cccc(CN)c1 | CCNc1c[c]cc(CN)c1 + [H] | 112.2
- cyclopropyl: CCNc1cccc(C2CC2)c1 | CCNc1c[c]cc(C2CC2)c1 + [H] | 112.2
- amino: CCNc1cccc(N)c1 | CCNc1c[c]cc(N)c1 + [H] | 112.2
- benzyl: CCNc1cccc(Cc2ccccc2)c1 | CCNc1c[c]cc(Cc2ccccc2)c1 + [H] | 112.3
- phenyl: CCNc1cccc(-c2ccccc2)c1 | CCNc1c[c]cc(-c2ccccc2)c1 + [H] | 112.3
- hydroxy: CCNc1cccc(O)c1 | CCNc1c[c]cc(O)c1 + [H] | 112.4
- bromo: CCNc1cccc(Br)c1 | CCNc1c[c]cc(Br)c1 + [H] | 112.4
- carbamoyl: CCNc1cccc(C(N)=O)c1 | CCNc1c[c]cc(C(N)=O)c1 + [H] | 112.5
- chloro: CCNc1cccc(Cl)c1 | CCNc1c[c]cc(Cl)c1 + [H] | 112.6
- ethynyl: C#Cc1cccc(NCC)c1 | C#Cc1c[c]cc(NCC)c1 + [H] | 112.6
- fluoro: CCNc1cccc(F)c1 | CCNc1c[c]cc(F)c1 + [H] | 112.7
- carboxy: CCNc1cccc(C(=O)O)c1 | CCNc1c[c]cc(C(=O)O)c1 + [H] | 112.7
- methylsulfonyl: CCNc1cccc(S(C)(=O)=O)c1 | CCNc1c[c]cc(S(C)(=O)=O)c1 + [H] | 112.8
- trifluoromethyl: CCNc1cccc(C(F)(F)F)c1 | CCNc1c[c]cc(C(F)(F)F)c1 + [H] | 113.0
- cyano: CCNc1cccc(C#N)c1 | CCNc1c[c]cc(C#N)c1 + [H] | 113.1
- nitro: CCNc1cccc([N+](=O)[O-])c1 | CCNc1c[c]cc([N+](=O)[O-])c1 + [H] | 113.1

## Deprotonation enthalpy

substituent: molecule | product | deprotonation enthalpy (kcal/mol)
- hydroxymethyl: NCC(CO)CC(N)=O | NCC([CH-]C(N)=O)CO | 363.6
- vinyl: C=CC(CN)CC(N)=O | C=CC([CH-]C(N)=O)CN | 367.9
- amino: NCC(N)CC(N)=O | NCC(N)[CH-]C(N)=O | 369.9
- H: NCCCC(N)=O | NCC[CH-]C(N)=O | 370.8
- ethyl: CCC(CN)CC(N)=O | CCC([CH-]C(N)=O)CN | 370.8
- methyl: CC(CN)CC(N)=O | CC([CH-]C(N)=O)CN | 372.1